**Geometry and vibrations, computed (isolated molecules, Å, at the energy minimum)**

C=C/C=C\OCS(C)(=O)=O, C6H10O3S:

20
C6H10O3S
C 0.099 -2.589 -2.860
C 0.375 -1.770 -1.838
C 0.511 -0.333 -1.985
C 0.752 0.515 -0.981
O 0.920 0.056 0.303
C 1.041 1.035 1.290
S -0.548 1.726 1.772
C -1.485 0.298 2.212
O -0.308 2.518 2.941
O -1.144 2.309 0.606
H -0.036 -2.204 -3.862
H 0.002 -3.654 -2.717
H 0.507 -2.179 -0.844
H 0.404 0.098 -2.970
H 0.821 1.586 -1.111
H 1.637 1.896 0.978
H 1.482 0.577 2.172
H -2.482 0.662 2.449
H -1.033 -0.169 3.083
H -1.515 -0.376 1.361

Harmonic vibrations (cm^-1): 20, 42, 101, 127, 140, 187, 199, 246, 311, 348, 372, 404, 431, 455, 526, 681, 695, 728, 784, 797, 907, 918, 926, 946, 972, 987, 1022, 1026, 1163, 1185, 1190, 1250, 1305, 1318, 1336, 1356, 1384, 1401, 1456, 1463, 1465, 1483, 1648, 1712, 3047, 3062, 3144, 3148, 3170, 3176, 3177, 3190, 3211, 3244
Zero-point energy: 413 kJ/mol
Entropy at 298.15 K (vibrations below 60 cm^-1 counted as 60): 440.4 J/(mol K)
Rotational constants (GHz): 2.868, 0.529, 0.516

C=C/C=C\OC[S@](C)=O, C6H10O2S:

19
C6H10O2S
C -3.571 0.338 -0.912
C -2.265 0.493 -0.658
C -1.221 0.118 -1.591
C 0.088 0.259 -1.357
O 0.549 0.825 -0.198
C 1.911 0.626 0.052
S 2.273 -1.071 0.633
C 1.292 -0.950 2.128
O 3.702 -1.032 1.028
H -3.914 -0.079 -1.850
H -4.320 0.625 -0.190
H -1.950 0.918 0.287
H -1.505 -0.306 -2.545
H 0.849 -0.037 -2.068
H 2.225 1.308 0.839
H 2.527 0.771 -0.838
H 0.257 -0.752 1.855
H 1.701 -0.152 2.745
H 1.372 -1.904 2.642

Harmonic vibrations (cm^-1): 24, 45, 80, 129, 146, 197, 213, 273, 337, 347, 378, 398, 447, 680, 684, 724, 764, 789, 890, 918, 921, 928, 950, 991, 1027, 1032, 1110, 1159, 1186, 1243, 1293, 1316, 1318, 1338, 1398, 1455, 1466, 1473, 1491, 1648, 1709, 3043, 3046, 3132, 3149, 3151, 3162, 3171, 3178, 3199, 3245
Zero-point energy: 397 kJ/mol
Entropy at 298.15 K (vibrations below 60 cm^-1 counted as 60): 431.0 J/(mol K)
Rotational constants (GHz): 3.498, 0.592, 0.550

C=C/C=C/OCc1ccc(C(F)(F)F)cc1, C12H11F3O:

27
C12H11F3O
C 4.109 -0.318 0.215
C 3.441 0.764 0.635
C 2.069 0.738 1.106
C 1.450 1.862 1.493
O 0.188 2.001 1.969
C -0.564 0.810 2.130
C -1.036 0.218 0.826
C -1.207 -1.158 0.708
C -1.673 -1.714 -0.476
C -1.961 -0.886 -1.554
C -2.499 -1.471 -2.825
F -2.109 -0.777 -3.899
F -3.841 -1.478 -2.836
F -2.105 -2.737 -3.001
C -1.792 0.491 -1.448
C -1.332 1.039 -0.259
H 3.642 -1.294 0.206
H 5.130 -0.249 -0.129
H 3.937 1.728 0.630
H 1.563 -0.218 1.117
H 1.946 2.822 1.455
H -1.419 1.104 2.736
H 0.018 0.074 2.693
H -0.963 -1.804 1.542
H -1.794 -2.783 -0.568
H -2.011 1.127 -2.292
H -1.186 2.106 -0.173

Harmonic vibrations (cm^-1): 9, 27, 28, 80, 96, 146, 162, 166, 212, 231, 301, 325, 345, 383, 406, 412, 457, 469, 508, 584, 596, 609, 642, 664, 668, 736, 768, 829, 843, 851, 860, 904, 946, 968, 974, 994, 996, 1022, 1036, 1047, 1091, 1129, 1177, 1182, 1202, 1206, 1219, 1238, 1292, 1306, 1321, 1334, 1343, 1359, 1362, 1400, 1450, 1461, 1502, 1560, 1632, 1651, 1670, 1702, 3033, 3102, 3147, 3154, 3174, 3190, 3197, 3198, 3212, 3213, 3246
Zero-point energy: 538 kJ/mol
Entropy at 298.15 K (vibrations below 60 cm^-1 counted as 60): 509.9 J/(mol K)
Rotational constants (GHz): 0.897, 0.251, 0.224

C=C/C=C/OCc1ccncc1, C10H11NO:

23
C10H11NO
C 3.348 -0.930 -1.393
C 2.198 -1.615 -1.366
C 0.896 -1.005 -1.170
C -0.221 -1.747 -1.159
O -1.502 -1.326 -1.010
C -1.703 0.073 -0.933
C -1.305 0.665 0.394
C -1.310 -0.089 1.560
C -0.970 0.529 2.757
N -0.637 1.817 2.865
C -0.636 2.532 1.738
C -0.955 2.007 0.491
H 3.360 0.144 -1.266
H 4.294 -1.426 -1.541
H 2.218 -2.691 -1.497
H 0.864 0.066 -1.019
H -0.188 -2.821 -1.280
H -2.772 0.210 -1.088
H -1.171 0.573 -1.746
H -1.563 -1.139 1.536
H -0.963 -0.041 3.677
H -0.359 3.574 1.835
H -0.923 2.639 -0.387

Harmonic vibrations (cm^-1): 30, 41, 101, 145, 161, 193, 224, 321, 355, 382, 408, 464, 485, 578, 648, 666, 676, 741, 806, 834, 846, 889, 905, 946, 968, 979, 997, 1006, 1008, 1022, 1046, 1089, 1107, 1184, 1219, 1233, 1245, 1263, 1294, 1313, 1323, 1356, 1362, 1404, 1446, 1461, 1498, 1532, 1614, 1649, 1652, 1702, 3035, 3103, 3147, 3154, 3170, 3176, 3187, 3188, 3198, 3209, 3246
Zero-point energy: 494 kJ/mol
Entropy at 298.15 K (vibrations below 60 cm^-1 counted as 60): 434.2 J/(mol K)
Rotational constants (GHz): 1.406, 0.577, 0.490

C=C/C=C\OCc1ccncc1, C10H11NO:

23
C10H11NO
C -3.384 -2.120 -1.832
C -2.186 -1.903 -1.274
C -2.007 -1.510 0.110
C -0.815 -1.292 0.680
O 0.350 -1.476 -0.002
C 1.477 -0.875 0.606
C 1.490 0.625 0.475
C 0.719 1.284 -0.474
C 0.801 2.670 -0.557
N 1.582 3.420 0.223
C 2.318 2.775 1.131
C 2.306 1.397 1.297
H -3.477 -2.408 -2.868
H -4.296 -2.015 -1.259
H -1.289 -2.021 -1.868
H -2.882 -1.380 0.731
H -0.713 -0.982 1.713
H 2.343 -1.300 0.101
H 1.530 -1.157 1.662
H 0.061 0.732 -1.130
H 0.206 3.204 -1.287
H 2.945 3.394 1.761
H 2.920 0.939 2.061

Harmonic vibrations (cm^-1): 18, 29, 76, 128, 140, 189, 230, 328, 363, 382, 397, 450, 482, 598, 675, 687, 738, 740, 792, 806, 826, 890, 915, 917, 928, 978, 995, 1006, 1008, 1029, 1055, 1090, 1107, 1149, 1196, 1229, 1244, 1257, 1267, 1316, 1321, 1354, 1392, 1408, 1445, 1474, 1500, 1531, 1612, 1647, 1650, 1708, 3022, 3102, 3148, 3161, 3170, 3176, 3177, 3187, 3197, 3210, 3244
Zero-point energy: 493 kJ/mol
Entropy at 298.15 K (vibrations below 60 cm^-1 counted as 60): 438.5 J/(mol K)
Rotational constants (GHz): 2.111, 0.458, 0.401

C=CC/C=C/OCC#CC, C9H12O:

22
C9H12O
C 0.020 -2.177 -0.878
C -0.239 -2.692 0.323
C -0.297 -1.909 1.607
C -0.233 -0.426 1.417
C 0.791 0.296 1.872
O 0.989 1.637 1.755
C -0.001 2.356 1.038
C -0.003 2.059 -0.397
C -0.002 1.810 -1.577
C 0.001 1.491 -3.000
H 0.217 -1.120 -1.005
H 0.049 -2.806 -1.756
H -0.423 -3.757 0.412
H -1.219 -2.180 2.130
H 0.518 -2.235 2.260
H -1.030 0.031 0.846
H 1.612 -0.155 2.413
H -0.987 2.153 1.464
H 0.235 3.404 1.201
H -0.320 0.463 -3.164
H 0.998 1.609 -3.419
H -0.677 2.148 -3.542

Harmonic vibrations (cm^-1): 31, 40, 47, 98, 120, 145, 196, 242, 269, 321, 352, 360, 374, 506, 549, 579, 660, 777, 818, 910, 922, 940, 964, 984, 1024, 1038, 1057, 1058, 1065, 1142, 1161, 1187, 1247, 1298, 1320, 1327, 1358, 1381, 1404, 1420, 1450, 1478, 1491, 1492, 1500, 1688, 1715, 2318, 3016, 3032, 3049, 3050, 3120, 3122, 3127, 3139, 3151, 3188, 3195, 3235
Zero-point energy: 486 kJ/mol
Entropy at 298.15 K (vibrations below 60 cm^-1 counted as 60): 450.9 J/(mol K)
Rotational constants (GHz): 1.408, 0.964, 0.605